Electron affinities of radicals (computed, gas phase, 298.15 K, from a machine-learned potential, ±2 kJ/mol)

radical: anion; electron affinity (kJ/mol)
C=C[C](C#N)NC=CC(C)C: C=C[C-](C#N)NC=CC(C)C; 152
C=CC(C#N)[N]C=CC(C)C: C=CC(C#N)[N-]C=CC(C)C; 184
C=C[C](C#N)NC=Cc1ccc([N+](=O)[O-])cc1: C=C[C-](C#N)NC=Cc1ccc([N+](=O)[O-])cc1; 225
C=CC(C#N)[N]C=Cc1ccc([N+](=O)[O-])cc1: C=CC(C#N)[N-]C=Cc1ccc([N+](=O)[O-])cc1; 281
C=CC(C=C)[N]C=CSC: C=CC(C=C)[N-]C=CSC; 163
C=CC(C=C)[N]C=Cc1ccc(N)cc1: C=CC(C=C)[N-]C=Cc1ccc(N)cc1; 146
C=CC(C=C)NC=Cc1ccc([NH])cc1: C=CC(C=C)NC=Cc1ccc([NH-])cc1; 157
C=C[C](C=O)NC=CO: C=C[C-](C=O)NC=CO; 196
C=CC(C=O)[N]C=CO: C=CC(C=O)[N-]C=CO; 121
C=CC(C=O)NC=C[O]: C=CC(C=O)NC=C[O-]; 151
C=CC([CH]C#N)NC=CCC(=O)O: C=CC([CH-]C#N)NC=CCC(=O)O; 210
C=CC(CC#N)NC=C[CH]C(=O)O: C=CC(CC#N)NC=C[CH-]C(=O)O; 157
C=CC([CH]C#N)NC=CCO: C=CC([CH-]C#N)NC=CCO; 199
C=CC(CC#N)[N]C=CCO: C=CC(CC#N)[N-]C=CCO; 212
C=CC(CC#N)NC=CC[O]: C=CC(CC#N)NC=CC[O-]; 260
C=CC([CH]C#N)NC=CS: C=CC([CH-]C#N)NC=CS; 203
C=CC(CC#N)[N]C=CS: C=CC(CC#N)[N-]C=CS; 187
C=CC(CC#N)NC=C[S]: C=CC(CC#N)NC=C[S-]; 201
C=CC([CH]C(=O)O)NC=Cc1ccc(Cl)cc1: C=CC([CH-]C(=O)O)NC=Cc1ccc(Cl)cc1; 251
C=CC(CC([O])=O)NC=Cc1ccc(Cl)cc1: C=CC(CC(=O)[O-])NC=Cc1ccc(Cl)cc1; 403
C=CC(CC(=O)O)[N]C=Cc1ccc(Cl)cc1: C=CC(CC(=O)O)[N-]C=Cc1ccc(Cl)cc1; 258
C=CC([CH]C(=O)O)NC=Cc1ccc(F)cc1: C=CC([CH-]C(=O)O)NC=Cc1ccc(F)cc1; 245
C=CC(CC([O])=O)NC=Cc1ccc(F)cc1: C=CC(CC(=O)[O-])NC=Cc1ccc(F)cc1; 396
C=CC(CC(=O)O)[N]C=Cc1ccc(F)cc1: C=CC(CC(=O)O)[N-]C=Cc1ccc(F)cc1; 240
C=CC([CH]C(=O)O)NC=Cc1ccc(OC)cc1: C=CC([CH-]C(=O)O)NC=Cc1ccc(OC)cc1; 235
C=CC(CC(=O)O)[N]C=Cc1ccc(OC)cc1: C=CC(CC(=O)O)[N-]C=Cc1ccc(OC)cc1; 224
C=CC([CH]C(C)=O)NC=CC: C=CC([CH-]C(C)=O)NC=CC; 222
[CH2]C(=O)CC(C=C)NC=CC: C=CC(CC([CH2-])=O)NC=CC; 229
C=CC(CC(C)=O)[N]C=CC: C=CC(CC(C)=O)[N-]C=CC; 145